Bonds broken and formed, computed (isolated molecules, 298.15 K, bond dissociation enthalpies in kcal/mol, from a machine-learned potential, ±0.5 kcal/mol):

O=C(O)CSCC(=O)O + Cl (hydrogen chloride) -> O=C(O)CCl + O=C(O)CS; broken C-S in O=C(O)CSCC(=O)O 70.3, Cl-H in Cl (hydrogen chloride) 103.0; formed C-Cl in O=C(O)CCl 75.9, S-H in O=C(O)CS 87.8; ΔH 173.3 - 163.7 = 9.6 kcal/mol